Bond strengths, calculated (isolated molecules, 298.15 K, ±0.02 eV):

NC(=O)CCC(=O)S:

bond: radicals formed | bond dissociation enthalpy (eV)
- C-N: amino radical, [NH2] + O=[C]CCC(=O)S | 4.328
- C-C: N[C]=O + [CH2]CC(=O)S | 3.839
- C-C: [CH2]C(N)=O + [CH2]C(=O)S | 3.595
- C-C: [CH2]CC(N)=O + O=[C]S | 3.582
- C-S: NC(=O)CC[C]=O + sulfanyl radical, [SH] | 3.253
- N-H: [NH]C(=O)CCC(=O)S + hydrogen atom, [H] | 4.860
- C-H: NC(=O)[CH]CC(=O)S + hydrogen atom, [H] | 4.147
- C-H: NC(=O)C[CH]C(=O)S + hydrogen atom, [H] | 3.980
- S-H: NC(=O)CCC(=O)[S] + hydrogen atom, [H] | 3.845

NC(=O)CCC(N)=O:

- C-N: amino radical, [NH2] + NC(=O)CC[C]=O | 4.363
- C-C: N[C]=O + [CH2]CC(N)=O | 3.902
- C-C: [CH2]C(N)=O + [CH2]C(N)=O | 3.721
- N-H: [NH]C(=O)CCC(N)=O + hydrogen atom, [H] | 4.895
- C-H: NC(=O)[CH]CC(N)=O + hydrogen atom, [H] | 4.051